**Conformers of O/N=C\n1cc(S)nn1, calculated (isolated molecules, atoms numbered as in the SMILES, hydrogens last, ±0.4 kJ/mol)**

conformer: shape | relative energy (kJ/mol)
1: H10-O1-N2-C3 -180°; N2-C3-N4-C5 0°; C5-C6-S7-H13 180° | 0.00
2: H10-O1-N2-C3 -180°; N2-C3-N4-C5 0°; C5-C6-S7-H13 1° | 4.35
3: H10-O1-N2-C3 0°; N2-C3-N4-C5 180°; C5-C6-S7-H13 -179°; hydrogen bond O1-H···N9 1.80 Å | 13.28
4: H10-O1-N2-C3 0°; N2-C3-N4-C5 179°; C5-C6-S7-H13 3°; hydrogen bond O1-H···N9 1.80 Å | 18.11
5: H10-O1-N2-C3 180°; N2-C3-N4-C5 179°; C5-C6-S7-H13 178° | 26.14